## Reaction enthalpies from bond strengths (calculated, gas phase, 298.15 K, bond dissociation enthalpies in kJ/mol, ±2 kJ/mol)

COC(=O)c1c[nH]c(N)n1 + water (O) -> COC(=O)O + Nc1ncc[nH]1; broken C-C in COC(=O)c1c[nH]c(N)n1 472, O-H in water (O) 496; formed C-O in COC(=O)O 468, C-H in Nc1ncc[nH]1 493; ΔH 968 - 961 = 7 kJ/mol